## Enthalpies of isomers (calculated, gas phase, 298.15 K, from a machine-learned potential, ±2 kJ/mol)

### C10H11NS

| isomer | enthalpy above the lowest of these (kJ/mol) |
| --- | --- |
| CCc1c[nH]c2cc(S)ccc12 | 0 |
| CSc1cccc(CCC#N)c1 | 41 |
| CSCCc1cccc(C#N)c1 | 42 |
| CSC#CCc1ccc(N)cc1 | 185 |

### C10H15NOS

| isomer | enthalpy above the lowest of these (kJ/mol) |
| --- | --- |
| CSc1cccc(OCN(C)C)c1 | 0 |
| CSCOc1cccc(N(C)C)c1 | 7 |
| CN(C)[C@@H](c1ccccc1)[S@](C)=O | 39 |

### C5H8N2O2

| isomer | enthalpy above the lowest of these (kJ/mol) |
| --- | --- |
| OCCc1cc(O)n[nH]1 | 0 |
| NCc1cc(N)oc1O | 12 |
| OCc1cc(CO)[nH]n1 | 31 |
| COc1cc(CO)[nH]n1 | 57 |
| COc1cc(OC)[nH]n1 | 90 |

### C5H4F3N3O2

| isomer | enthalpy above the lowest of these (kJ/mol) |
| --- | --- |
| NC(=O)c1cc(OC(F)(F)F)n[nH]1 | 0 |
| O/N=C/n1cnc(OC(F)(F)F)c1 | 198 |
| OCc1cc(OC(F)(F)F)nnn1 | 205 |